## Vibrations of C[C@H]1C[C@H](S(=O)(=O)Nc2cccc3ccccc23)O[C@@H](NO)S1, C15H18N2O4S2, calculated (gas phase, harmonic)

Vibrational wavenumbers, cm⁻¹: 19, 31, 54, 61, 83, 95, 106, 125, 146, 178, 190, 231, 233, 248, 257, 266, 276, 297, 325, 342, 348, 371, 380, 418, 424, 448, 474, 477, 488, 511, 516, 526, 557, 572, 622, 645, 652, 678, 712, 749, 754, 762, 792, 802, 813, 839, 860, 873, 884, 894, 919, 931, 938, 974, 979, 993, 1004, 1019, 1036, 1038, 1056, 1064, 1105, 1108, 1121, 1141, 1162, 1162, 1183, 1189, 1198, 1215, 1232, 1270, 1273, 1292, 1296, 1310, 1325, 1341, 1348, 1357, 1393, 1400, 1404, 1410, 1416, 1430, 1446, 1480, 1484, 1487, 1499, 1500, 1505, 1555, 1625, 1641, 1674, 3038, 3047, 3053, 3084, 3085, 3104, 3120, 3124, 3178, 3183, 3188, 3200, 3204, 3208, 3225, 3529, 3582, 3800
Zero-point energy: 851 kJ/mol
Entropy at 298.15 K (vibrations below 60 cm^-1 counted as 60): 620.9 J/(mol K)
Rotational constants (GHz): 0.382, 0.174, 0.132